Calculated conformers of Fc1ccc([C@H]2C=CCC[C@H]2c2cccs2)cc1 (isolated molecules, atoms numbered as in the SMILES, hydrogens last, ±0.004 eV)

| conformer | shape | energy above the lowest (eV) |
| --- | --- | --- |
| 1 | C4-C5-C6-C7 -35°; C10-C11-C12-C13 29° | 0.000 |
| 2 | C4-C5-C6-C7 -33°; C10-C11-C12-C13 -122° | 0.069 |
| 3 | C4-C5-C6-C7 -130°; C10-C11-C12-C13 -90° | 0.187 |